Computed enthalpies of homolysis (isolated molecules, 298.15 K, ±0.02 eV):

**CC(=O)CC=C(O)Cc1ccccc1**

bond: radicals formed | enthalpy of homolysis (eV)
C-O: CC(=O)CC=[C]Cc1ccccc1 + [OH] | 4.909
C-H: CC(=O)CC=C(O)Cc1cc[c]cc1 + [H] | 4.894
C-H: CC(=O)CC=C(O)Cc1[c]cccc1 + [H] | 4.890
C-H: CC(=O)CC=C(O)Cc1c[c]ccc1 + [H] | 4.880
C-H: CC(=O)C[C]=C(O)Cc1ccccc1 + [H] | 4.858
C-C: [CH2]C(C)=O + [CH]=C(O)Cc1ccccc1 | 4.351
C-H: [CH2]C(=O)CC=C(O)Cc1ccccc1 + [H] | 4.173
C-C: [CH2]C(O)=CCC(C)=O + [c]1ccccc1 | 4.032
C-C: CC(=O)CC=[C]O + [CH2]c1ccccc1 | 3.950
C-C: [CH3] + O=[C]CC=C(O)Cc1ccccc1 | 3.770
O-H: CC(=O)CC=C([O])Cc1ccccc1 + [H] | 3.679
C-H: CC(=O)CC=C(O)[CH]c1ccccc1 + [H] | 3.647
C-H: CC(=O)[CH]C=C(O)Cc1ccccc1 + [H] | 3.176
C-C: C[C]=O + [CH2]C=C(O)Cc1ccccc1 | 3.100

**CC(=O)CCC(O)=CC(F)(F)F**

C-F: CC(=O)CCC(O)=C[C](F)F + [F] | 5.150
C-H: CC(=O)CCC(O)=[C]C(F)(F)F + [H] | 5.054
C-C: [CH]=C(O)CCC(C)=O + F[C](F)F | 4.946
C-O: CC(=O)CC[C]=CC(F)(F)F + [OH] | 4.908
C-C: [CH2]CC(C)=O + O[C]=CC(F)(F)F | 4.601
C-H: [CH2]C(=O)CCC(O)=CC(F)(F)F + [H] | 4.184
C-H: CC(=O)[CH]CC(O)=CC(F)(F)F + [H] | 4.000
C-H: CC(=O)C[CH]C(O)=CC(F)(F)F + [H] | 3.908
O-H: CC(=O)CCC([O])=CC(F)(F)F + [H] | 3.896
C-C: [CH3] + O=[C]CCC(O)=CC(F)(F)F | 3.765
C-C: C[C]=O + [CH2]CC(O)=CC(F)(F)F | 3.734
C-C: [CH2]C(C)=O + [CH2]C(O)=CC(F)(F)F | 3.296